Geometry and vibrations of NN[C@@H]1OCNC[C@@H]1[N+](=O)[O-], C4H10N4O3 (calculated, gas phase, Å, at the energy minimum)

Harmonic vibrations (cm^-1): 60, 99, 130, 146, 158, 195, 283, 290, 369, 385, 410, 500, 528, 598, 634, 745, 826, 843, 875, 887, 907, 965, 992, 1019, 1037, 1056, 1120, 1130, 1180, 1200, 1207, 1273, 1292, 1324, 1345, 1361, 1374, 1381, 1399, 1423, 1427, 1480, 1510, 1515, 1526, 1611, 1666, 2908, 3015, 3045, 3113, 3121, 3152, 3460, 3503, 3538, 3541
Zero-point energy: 108.8 kcal/mol
Entropy at 298.15 K (vibrations below 60 cm^-1 counted as 60): 416.8 J/(mol K)
Rotational constants (GHz): 1.351, 1.197, 0.757

21
C4H10N4O3
N 0.1707 -2.1579 2.0766
N -0.0720 -1.8330 0.6717
C 0.3152 -0.4683 0.4741
O -0.6799 0.3209 1.0787
C -0.3916 1.7120 0.9359
N -0.3696 2.1429 -0.4279
C 0.5938 1.3771 -1.1974
C 0.4861 -0.1387 -1.0119
N -0.6461 -0.7150 -1.8049
O -1.6537 -0.0405 -1.9515
O -0.4779 -1.8366 -2.2578
H -0.3156 -3.0372 2.2180
H -0.4017 -1.4847 2.5783
H 0.5661 -2.4156 0.1406
H 1.2824 -0.2355 0.9554
H -1.1722 2.2310 1.4817
H 0.5830 1.9227 1.3891
H -1.2884 2.0123 -0.8315
H 0.5047 1.6311 -2.2512
H 1.5978 1.6600 -0.8724
H 1.3690 -0.6470 -1.3935